Conformers, calculated (gas phase, atoms numbered as in the SMILES, hydrogens last, ±0.1 kcal/mol)

**C=C(C=O)c1ncc(C#N)nc1P(C)C**

conformer	shape	ΔE (kcal/mol)
1	C1-C2-C3-O4 169°; C1-C2-C5-N6 -50°; N11-C12-P13-C14 41°	0.00
2	C1-C2-C3-O4 -6°; C1-C2-C5-N6 -133°; N11-C12-P13-C14 -117°	2.21
3	C1-C2-C3-O4 -11°; C1-C2-C5-N6 -40°; N11-C12-P13-C14 -49°	3.00
4	C1-C2-C3-O4 -176°; C1-C2-C5-N6 61°; N11-C12-P13-C14 72°	5.37

**COc1ccc(F)c2cc(N)ccc12**

conformer	shape	ΔE (kcal/mol)
1	C1-O2-C3-C4 0°; C9-C10-N11-H21 23°	0.00
2	C1-O2-C3-C4 91°; C9-C10-N11-H21 -154°	3.02

**C=C(Cl)[C@@H]1NC[C@@]2(S)NCC[C@@H](C)[C@H]2[C@@H]1NC(=O)[C@@H]1CCCN1**

conformer	shape	ΔE (kcal/mol)
1	C1-C2-C4-N5 109°; C6-C7-S8-H30 169°; C14-C15-N16-C17 118°; C15-N16-C17-O18 -12°; N16-C17-C19-C20 114°; C2 on C4 axial; S8 on C7 equatorial; N9 on C7 axial; C12 on C14 equatorial; N16 on C15 equatorial; C6 on C7 equatorial; S8 on C7 axial; C13 on C12 equatorial; C15 on C14 axial; hydrogen bond N16-H···N23 2.09 Å	0.00
2	C1-C2-C4-N5 -19°; C6-C7-S8-H30 58°; C14-C15-N16-C17 134°; C15-N16-C17-O18 -2°; N16-C17-C19-C20 115°; C2 on C4 axial; S8 on C7 equatorial; N9 on C7 axial; C12 on C14 equatorial; N16 on C15 equatorial; C6 on C7 equatorial; S8 on C7 axial; C13 on C12 equatorial; C15 on C14 axial; hydrogen bond N16-H···N23 2.13 Å	3.20
3	C1-C2-C4-N5 3°; C6-C7-S8-H30 70°; C14-C15-N16-C17 72°; C15-N16-C17-O18 -3°; N16-C17-C19-C20 146°; C2 on C4 equatorial; S8 on C7 axial; N9 on C7 equatorial; C12 on C14 axial; N16 on C15 axial; C6 on C7 axial; S8 on C7 equatorial; C13 on C12 axial; C15 on C14 equatorial	4.16
4	C1-C2-C4-N5 -109°; C6-C7-S8-H30 42°; C14-C15-N16-C17 158°; C15-N16-C17-O18 -7°; N16-C17-C19-C20 144°; C2 on C4 axial; S8 on C7 equatorial; N9 on C7 axial; C12 on C14 equatorial; N16 on C15 equatorial; C6 on C7 equatorial; S8 on C7 axial; C13 on C12 equatorial; C15 on C14 axial	4.64

**C=C(Cl)[C@@H]1NC[C@@]2(S)NCC[C@H](C)[C@H]2[C@@H]1NC(=O)[C@@H]1CCCN1**

conformer	shape	ΔE (kcal/mol)
1	C1-C2-C4-N5 1°; C6-C7-S8-H30 77°; C14-C15-N16-C17 75°; C15-N16-C17-O18 -1°; N16-C17-C19-C20 114°; hydrogen bond N16-H···N23 2.11 Å	0.00
2	C1-C2-C4-N5 -137°; C6-C7-S8-H30 73°; C14-C15-N16-C17 77°; C15-N16-C17-O18 -1°; N16-C17-C19-C20 147°; C2 on C4 equatorial; S8 on C7 axial; N9 on C7 equatorial; C12 on C14 axial; N16 on C15 axial; C6 on C7 axial; S8 on C7 equatorial; C13 on C12 equatorial; C15 on C14 equatorial	1.39
3	C1-C2-C4-N5 -3°; C6-C7-S8-H30 -149°; C14-C15-N16-C17 92°; C15-N16-C17-O18 -2°; N16-C17-C19-C20 -87°; C2 on C4 equatorial; S8 on C7 axial; N9 on C7 equatorial; C12 on C14 axial; N16 on C15 axial; C6 on C7 axial; S8 on C7 equatorial; C13 on C12 equatorial; C15 on C14 equatorial; hydrogen bond N23-H···O18 2.16 Å	1.45
4	C1-C2-C4-N5 10°; C6-C7-S8-H30 75°; C14-C15-N16-C17 82°; C15-N16-C17-O18 4°; N16-C17-C19-C20 -59°	2.50
5	C1-C2-C4-N5 -141°; C6-C7-S8-H30 67°; C14-C15-N16-C17 108°; C15-N16-C17-O18 -2°; N16-C17-C19-C20 133°; hydrogen bond N16-H···N23 2.10 Å	2.53

**CCc1nc(N)cs1**

conformer	shape	ΔE (kcal/mol)
1	C1-C2-C3-N4 67°; N4-C5-N6-H14 153°	0.00
2	C1-C2-C3-N4 -80°; N4-C5-N6-H14 -153°	0.05

**COC(=O)C[C@@H](Cl)[C@@H]1CO1**

conformer	shape	ΔE (kcal/mol)
1	C1-O2-C3-O4 1°; O2-C3-C5-C6 -147°; C3-C5-C6-Cl7 69°; C5-C6-C8-C9 143°	0.00
2	C1-O2-C3-O4 2°; O2-C3-C5-C6 46°; C3-C5-C6-Cl7 60°; C5-C6-C8-C9 143°	0.58
3	C1-O2-C3-O4 4°; O2-C3-C5-C6 109°; C3-C5-C6-Cl7 173°; C5-C6-C8-C9 144°	0.82
4	C1-O2-C3-O4 -1°; O2-C3-C5-C6 151°; C3-C5-C6-Cl7 -59°; C5-C6-C8-C9 141°	0.96
5	C1-O2-C3-O4 -5°; O2-C3-C5-C6 -62°; C3-C5-C6-Cl7 179°; C5-C6-C8-C9 147°	1.02